Calculated heats of reaction (gas phase, 298.15 K, ±0.8 kcal/mol):

{"reaction": "CC(=O)OC1CCN(C(F)(F)F)CC1 + O → CC(=O)O + OC1CCN(C(F)(F)F)CC1", "type": "hydrolysis of the C(=O)-O bond", "delta_h_kcal_per_mol": 4.1, "gibbs_energy_of_reaction_kcal_per_mol": 2.7}
{"reaction": "CC(=O)OC1CCN(C(F)(F)F)CC1 + ClCl → CC(=O)OC1(Cl)CCN(C(F)(F)F)CC1 + Cl", "type": "chlorination of a saturated carbon", "delta_h_kcal_per_mol": -29.1, "gibbs_energy_of_reaction_kcal_per_mol": -27.8}
{"reaction": "NC(=O)c1cc(C(=O)O)cc(S)n1 + CO → COC(=O)c1cc(S)nc(C(N)=O)c1 + O", "type": "esterification with methanol", "delta_h_kcal_per_mol": -5.5, "gibbs_energy_of_reaction_kcal_per_mol": -4.3}
{"reaction": "NC(=O)c1cc(C(=O)O)cc(S)n1 + O → N + O=C(O)c1cc(S)nc(C(=O)O)c1", "type": "hydrolysis of the C(=O)-N bond", "delta_h_kcal_per_mol": 4.2, "gibbs_energy_of_reaction_kcal_per_mol": 4.7}